**Interaction energies, calculated (isolated molecules, molecules kept rigid in the shapes that they have in contact, zero with the same shapes far apart, ±0.004 eV)**

CC#C[C@@H](C)O and chloromethane (CCl), H···Cl:

{"distance_angstrom": 2.04, "interaction_energy_ev": -0.100}
{"distance_angstrom": 2.24, "interaction_energy_ev": -0.192}
{"distance_angstrom": 2.44, "interaction_energy_ev": -0.213}
{"distance_angstrom": 2.64, "interaction_energy_ev": -0.201}
{"distance_angstrom": 2.84, "interaction_energy_ev": -0.177}
{"distance_angstrom": 3.14, "interaction_energy_ev": -0.137}
{"distance_angstrom": 3.44, "interaction_energy_ev": -0.102}
{"distance_angstrom": 3.94, "interaction_energy_ev": -0.061}
{"distance_angstrom": 4.44, "interaction_energy_ev": -0.037}
{"distance_angstrom": 5.44, "interaction_energy_ev": -0.014}
{"distance_angstrom": 6.44, "interaction_energy_ev": -0.006}
{"distance_angstrom": 8.44, "interaction_energy_ev": -0.002}

C[P@@H]C(C)C and chloromethane (CCl), P···Cl:

{"distance_angstrom": 3.70, "interaction_energy_ev": -0.086}
{"distance_angstrom": 3.90, "interaction_energy_ev": -0.128}
{"distance_angstrom": 4.10, "interaction_energy_ev": -0.138}
{"distance_angstrom": 4.30, "interaction_energy_ev": -0.132}
{"distance_angstrom": 4.50, "interaction_energy_ev": -0.119}
{"distance_angstrom": 4.80, "interaction_energy_ev": -0.095}
{"distance_angstrom": 5.10, "interaction_energy_ev": -0.073}
{"distance_angstrom": 5.60, "interaction_energy_ev": -0.046}
{"distance_angstrom": 6.10, "interaction_energy_ev": -0.029}
{"distance_angstrom": 7.10, "interaction_energy_ev": -0.013}
{"distance_angstrom": 8.10, "interaction_energy_ev": -0.007}
{"distance_angstrom": 10.10, "interaction_energy_ev": -0.002}

N=C(S)CCN and acetonitrile (CC#N), N···C:

{"distance_angstrom": 2.93, "interaction_energy_ev": -0.209}
{"distance_angstrom": 3.13, "interaction_energy_ev": -0.280}
{"distance_angstrom": 3.33, "interaction_energy_ev": -0.297}
{"distance_angstrom": 3.53, "interaction_energy_ev": -0.287}
{"distance_angstrom": 3.73, "interaction_energy_ev": -0.263}
{"distance_angstrom": 4.03, "interaction_energy_ev": -0.220}
{"distance_angstrom": 4.33, "interaction_energy_ev": -0.179}
{"distance_angstrom": 4.83, "interaction_energy_ev": -0.122}
{"distance_angstrom": 5.33, "interaction_energy_ev": -0.083}
{"distance_angstrom": 6.33, "interaction_energy_ev": -0.039}
{"distance_angstrom": 7.33, "interaction_energy_ev": -0.020}
{"distance_angstrom": 9.33, "interaction_energy_ev": -0.007}

CO[C@@H]1CCO1 and chloromethane (CCl), C···Cl:

{"distance_angstrom": 3.26, "interaction_energy_ev": -0.099}
{"distance_angstrom": 3.46, "interaction_energy_ev": -0.172}
{"distance_angstrom": 3.66, "interaction_energy_ev": -0.188}
{"distance_angstrom": 3.86, "interaction_energy_ev": -0.178}
{"distance_angstrom": 4.06, "interaction_energy_ev": -0.157}
{"distance_angstrom": 4.36, "interaction_energy_ev": -0.121}
{"distance_angstrom": 4.66, "interaction_energy_ev": -0.091}
{"distance_angstrom": 5.16, "interaction_energy_ev": -0.056}
{"distance_angstrom": 5.66, "interaction_energy_ev": -0.035}
{"distance_angstrom": 6.66, "interaction_energy_ev": -0.016}
{"distance_angstrom": 7.66, "interaction_energy_ev": -0.008}
{"distance_angstrom": 9.66, "interaction_energy_ev": -0.003}

C=CCC[SiH3] and N-methylacetamide (CNC(C)=O), Si···N:

{"distance_angstrom": 3.74, "interaction_energy_ev": -0.128}
{"distance_angstrom": 3.94, "interaction_energy_ev": -0.191}
{"distance_angstrom": 4.14, "interaction_energy_ev": -0.206}
{"distance_angstrom": 4.34, "interaction_energy_ev": -0.196}
{"distance_angstrom": 4.54, "interaction_energy_ev": -0.176}
{"distance_angstrom": 4.84, "interaction_energy_ev": -0.142}
{"distance_angstrom": 5.14, "interaction_energy_ev": -0.109}
{"distance_angstrom": 5.64, "interaction_energy_ev": -0.069}
{"distance_angstrom": 6.14, "interaction_energy_ev": -0.043}
{"distance_angstrom": 7.14, "interaction_energy_ev": -0.017}
{"distance_angstrom": 8.14, "interaction_energy_ev": -0.007}
{"distance_angstrom": 10.14, "interaction_energy_ev": -0.002}

C[S@@](=O)/C=N/O and dimethyl ether (COC), H···O:

{"distance_angstrom": 1.35, "interaction_energy_ev": -0.064}
{"distance_angstrom": 1.55, "interaction_energy_ev": -0.342}
{"distance_angstrom": 1.75, "interaction_energy_ev": -0.399}
{"distance_angstrom": 1.95, "interaction_energy_ev": -0.370}
{"distance_angstrom": 2.15, "interaction_energy_ev": -0.314}
{"distance_angstrom": 2.45, "interaction_energy_ev": -0.230}
{"distance_angstrom": 2.75, "interaction_energy_ev": -0.165}
{"distance_angstrom": 3.25, "interaction_energy_ev": -0.096}
{"distance_angstrom": 3.75, "interaction_energy_ev": -0.059}
{"distance_angstrom": 4.75, "interaction_energy_ev": -0.026}
{"distance_angstrom": 5.75, "interaction_energy_ev": -0.014}
{"distance_angstrom": 7.75, "interaction_energy_ev": -0.006}